**Calculated conformers of CC(C)(C)[C@H](CCC#N)C(=O)O (gas phase, atoms numbered as in the SMILES, hydrogens last, from a machine-learned potential, ±0.4 kJ/mol)**

conformer: shape | energy above the lowest (kJ/mol)
- 1: C1-C2-C5-C6 -71°; C2-C5-C6-C7 171°; C5-C6-C7-C8 -62°; C2-C5-C10-O11 81°; C5-C10-O12-H27 179° | 0.00
- 2: C1-C2-C5-C6 172°; C2-C5-C6-C7 174°; C5-C6-C7-C8 -176°; C2-C5-C10-O11 79°; C5-C10-O12-H27 179° | 2.83
- 3: C1-C2-C5-C6 48°; C2-C5-C6-C7 171°; C5-C6-C7-C8 -64°; C2-C5-C10-O11 -103°; C5-C10-O12-H27 -179° | 6.36
- 4: C1-C2-C5-C6 -73°; C2-C5-C6-C7 172°; C5-C6-C7-C8 -178°; C2-C5-C10-O11 -106°; C5-C10-O12-H27 -180° | 6.38
- 5: C1-C2-C5-C6 49°; C2-C5-C6-C7 157°; C5-C6-C7-C8 60°; C2-C5-C10-O11 77°; C5-C10-O12-H27 -178° | 6.49